## Conformers of C/N=C(\CC(F)(F)F)C(F)F (calculated, isolated molecules, atoms numbered as in the SMILES, hydrogens last, ±0.1 kcal/mol)

conformer: shape | ΔE (kcal/mol)
1: N2-C3-C4-C5 81°; C3-C4-C5-F6 -60°; N2-C3-C9-F10 -128° | 0.00
2: N2-C3-C4-C5 -90°; C3-C4-C5-F6 57°; N2-C3-C9-F10 128° | 1.01
3: N2-C3-C4-C5 87°; C3-C4-C5-F6 58°; N2-C3-C9-F10 14° | 2.38